Geometry (computed, isolated molecules, Å, at the energy minimum):

42
C12H19F3O6S2
C -0.2899 4.0571 -0.3962
C -2.6024 1.9307 0.2415
H -3.3217 1.1955 -0.1204
H -0.7966 0.4610 1.9137
H -0.1959 3.8041 -1.4485
O 1.2943 -0.5341 -1.4236
H -1.1491 -3.2977 3.2006
F 4.2913 -1.1437 -2.0114
C 3.5816 -2.2165 -1.6438
C -1.0277 0.1334 0.8982
H 1.7684 -1.6461 1.4931
H -1.5393 -1.5626 3.0589
C -1.0441 -0.3787 -1.8206
H 0.0296 1.4492 -1.7969
H -2.7746 2.8571 -0.3041
O 1.3215 2.1541 0.2889
H -2.0217 -0.3156 0.9302
H 2.9407 0.0527 -0.4456
O 0.2609 -3.5673 0.8075
H 1.5504 0.1190 1.4618
H 0.0530 -2.1824 -1.3564
H 0.1687 -2.0972 3.2209
H -0.9101 -0.5308 -2.8909
F 2.8186 -2.5546 -2.6834
C -0.8137 -2.3346 2.8223
C -0.0493 -0.9697 0.4608
O -0.3424 2.9329 1.9504
C 1.4162 -0.8021 0.9048
H -2.7796 2.1060 1.3008
C 0.0420 -1.1255 -1.0800
H -1.2606 4.4829 -0.1665
H -2.0098 -0.8062 -1.5441
O 2.8715 -2.0105 -0.5230
C -1.1944 1.3851 -0.0022
H -1.6979 1.6619 -2.0812
C 2.2016 -0.7401 -0.3996
S -0.7057 -2.5432 1.0695
C -0.9611 1.1078 -1.4990
H 0.5015 4.7447 -0.1065
O -2.0409 -2.6781 0.5530
F 4.4242 -3.2134 -1.4219
S -0.0074 2.6158 0.5893
SMILES: C[C@]1(S(C)(=O)=O)CC[C@H]2O[C@H](OC(F)(F)F)C[C@@]2(S(C)(=O)=O)C1

42
C12H19F3O6S2
C 0.1184 0.0257 2.3330
H 3.5011 -2.3752 1.5933
O 0.1034 2.2674 1.7566
S 2.5058 -0.3677 1.0733
H 1.1630 -1.1195 -3.3548
H -1.9859 -2.4234 -1.1420
H -1.2790 -2.8516 -2.7415
C 0.6222 1.0964 -1.7801
C 1.1430 -1.3291 -2.2870
H -0.9846 1.8907 -0.5766
C 0.1869 -0.3703 -1.5819
H -2.9417 -2.2186 -2.6281
H 1.7855 2.0446 0.6496
H 1.8334 -2.3268 2.2187
C -0.0394 -0.6889 -0.0901
H 1.7134 1.1113 -1.7833
C -2.8649 2.0450 1.9410
S -1.4267 -0.5035 -2.4201
C 2.4708 -2.1118 1.3645
C 0.7699 0.1216 0.9396
O -1.2099 -0.2982 -3.8239
C -1.9419 -2.1843 -2.2009
H 0.2996 3.0436 -0.9001
H -0.8111 1.6918 3.4450
H 2.1435 -1.1957 -1.8850
O -2.3761 0.3199 -1.7229
C -0.6451 1.3306 2.4347
C 0.7680 1.6527 0.6442
H 0.0977 -1.7566 0.0919
O 3.0429 0.2571 2.2472
F -3.0246 2.4297 3.2136
H -0.5307 -0.8404 2.4368
O -1.9295 1.0845 1.8171
C 0.0937 1.9989 -0.6720
F -2.5865 3.1373 1.2368
H 2.1391 -2.6326 0.4716
H 0.2935 1.4460 -2.7586
O 3.1509 -0.1422 -0.1896
H 0.8772 0.0203 3.1120
H -1.0797 -0.4620 0.1520
H 0.8466 -2.3692 -2.1442
F -4.0120 1.5525 1.5101
SMILES: C[C@]1(S(C)(=O)=O)CC[C@H]2O[C@@H](OC(F)(F)F)C[C@@]2(S(C)(=O)=O)C1

22
C6H11ClO3S
O 0.7805 -0.8828 1.9454
H 2.2750 -0.1776 0.7465
C -0.9030 -1.0107 0.3379
C 0.3550 -0.3862 -0.3022
H -1.8283 -0.4983 0.0943
O -0.8547 0.5768 -2.4073
H -1.8864 1.7386 -0.0780
H -1.1030 3.0129 -1.0492
H 1.3893 -2.2319 -0.5818
H -0.3686 2.4975 0.4913
H 1.0685 1.0323 1.2251
H 0.4254 -1.7430 -1.9890
H -0.9250 -1.8518 2.3935
C 1.0824 -1.3873 -1.1985
C -0.5900 -0.9892 1.8316
C -0.9388 2.1758 -0.3736
O 1.2573 1.6476 -1.6444
S -0.0050 1.0318 -1.3447
H -0.9993 -2.0438 0.0078
Cl -1.4142 0.4283 2.6321
C 1.2171 -0.0017 0.9104
H 1.9659 -0.9373 -1.6471
SMILES: C[C@]1(S(C)(=O)=O)CO[C@@H](Cl)C1

38
C12H22O3S
C 0.0543 0.8937 0.7462
C 1.9360 -0.3382 1.9420
C 0.1757 0.2080 -0.6159
C -0.2316 1.1630 -1.7372
H -1.6690 -0.8498 -0.3501
H -0.2007 -0.7639 -4.6342
H 0.4832 2.5368 4.6187
C -0.7544 -0.2507 -3.8454
H -0.0130 -2.0949 2.4666
O 0.2865 -0.2738 4.5010
C -1.4546 -1.2880 -2.9653
O -0.1170 -1.9243 0.4585
H -1.5221 0.3400 -4.3496
C -0.3471 -1.3657 1.7326
H 2.2017 -0.9797 1.1043
S -0.1052 0.6384 3.4625
C 0.8294 2.1251 3.6733
H 1.2229 -0.0677 -0.7808
H -0.9773 1.2253 0.8885
C -0.5959 -1.9080 -1.8620
H 2.1933 -0.8554 2.8647
H 1.8878 1.8909 3.7306
H -1.3121 1.3357 -1.7100
C -0.6196 -1.0913 -0.5832
H -2.3344 -0.8370 -2.4990
C 0.4394 -0.0510 1.8885
H 2.5226 0.5775 1.8693
C 0.2109 0.6939 -3.1249
H -1.8373 -2.0784 -3.6113
H -0.9843 -2.8933 -1.6035
H 1.1868 0.2129 -3.0213
H 0.3742 1.5615 -3.7657
H 0.6096 2.8134 2.8627
O -1.4860 1.0150 3.3350
H 0.2345 2.1289 -1.5282
H -1.4162 -1.1768 1.8758
H 0.4353 -2.0521 -2.1945
H 0.6934 1.7803 0.7615
SMILES: C[C@]1(S(C)(=O)=O)CO[C@@H]2CCCCC[C@H]2C1

23
C6H11NO3S2
O 1.4151 -1.3624 -2.3091
O -1.4371 2.0876 2.3354
H -1.4245 0.4971 -2.1426
H 0.0278 -0.6531 2.1662
C -0.4851 0.9972 -1.9113
S 1.7078 1.2307 -0.2513
H -1.3244 -1.8108 -2.3221
H -0.6893 2.0420 -1.6830
C 0.1739 0.3535 -0.7085
C -0.8858 -2.1852 -1.4027
H 0.1692 0.9415 -2.7774
C 1.5627 0.6780 1.4606
N -0.6823 0.3250 0.4424
H 2.1799 -0.1989 1.6216
C -0.5507 1.3290 2.6425
S 0.6516 -1.3657 -1.0964
H -0.1180 1.3391 3.6565
C 0.0621 0.3295 1.6912
H 1.8987 1.4885 2.1072
O 1.2039 -1.9332 0.1038
H -1.5389 -2.0327 -0.5495
H -0.6254 -3.2357 -1.5107
H -1.2909 1.1389 0.4372
SMILES: C[C@]1(S(C)(=O)=O)N[C@H](C=O)CS1

23
C6H11NO3S2
O -2.6406 2.6235 -1.1310
H 0.4658 -1.3714 2.2528
H 1.1131 -2.5646 1.1175
C -1.6565 1.9572 -0.9262
N -0.8869 0.0967 0.4465
C 0.2813 -1.8934 1.3141
S 1.7129 -0.0424 -0.1129
O 1.5023 0.9201 -1.1594
O 2.7392 -1.0341 -0.2427
C -1.6977 0.4565 -0.7251
C 0.1210 -0.9015 0.1782
S -0.3121 -1.7376 -1.3765
H -1.4822 -0.2213 1.1971
H 2.1937 0.1794 2.1963
H -0.4073 0.3856 -2.4838
H 2.8855 1.4624 1.1719
H -2.7350 0.1622 -0.5691
H -0.6347 -2.4745 1.4063
C 1.9996 0.8660 1.3782
C -1.1315 -0.2429 -1.9722
H -0.6453 2.3948 -0.8792
H 1.1435 1.5034 1.5745
H -1.9283 -0.5240 -2.6552
SMILES: C[C@]1(S(C)(=O)=O)N[C@@H](C=O)CS1